Heats of reaction, calculated (gas phase, 298.15 K, ±2 kJ/mol):

| reaction | reaction enthalpy (kJ/mol) | ΔG (kJ/mol) | log10 K |
| --- | --- | --- | --- |
| COCC=CC1CC1 + Br → COCC(Br)CC1CC1 | -78.3 | -33.0 | 5.8 |
| COCC=CC1CC1 + [H][H] → COCCCC1CC1 | -123.6 | -85.1 | 14.9 |
| COCC=CC1CC1 + C → C=CCOC + CC1CC1 | 21.3 | 14.0 | -2.5 |
| COCC=CC1CC1 + O → COCC(O)CC1CC1 | -53.3 | -5.4 | 0.9 |
| COCC=CCC#N + Cl → COCC(Cl)CCC#N | -68.6 | -23.1 | 4.0 |
| COCC=CCC#N + O → COCCC(O)CC#N | -56.6 | -5.9 | 1.0 |
| COCC=CCC#N + C → CC=CCC#N + COC | 19.3 | 12.6 | -2.2 |
| COCC=CCC#N + O → COCC=CCC(N)=O | -75.5 | -26.1 | 4.6 |
| COCC=CCF + ClCl → COC(Cl)C=CCF + Cl | -138.9 | -137.0 | 24.0 |
| COCC=CCF + C=CC=C → COCC1CC=CCC1CF | -173.4 | -109.6 | 19.2 |
| COCC=CCF + O → COCC(O)CCF | -58.6 | -10.9 | 1.9 |
| COCC=CCF + Cl → COCCC(Cl)CF | -71.5 | -25.6 | 4.5 |
| COCC=CCl + Br → COCC(Br)CCl | -77.1 | -31.4 | 5.5 |
| COCC=CCl + Cl → COCCC(Cl)Cl | -55.9 | -10.9 | 1.9 |
| COCC=CCl + BrBr → COCC(Br)C(Cl)Br | -106.4 | -57.4 | 10.1 |
| COCC=CCl + Br → COCCC(Cl)Br | -69.1 | -23.5 | 4.1 |
| COCC=CF + ClCl → FC=CCOCCl + Cl | -137.7 | -134.0 | 23.5 |
| COCC=CF + O → COCC(O)CF | -52.4 | -4.8 | 0.8 |
| COCC=CF + C=CC=C → COCC1CC=CCC1F | -185.4 | -123.2 | 21.6 |
| COCC=CF + BrBr → COCC(Br)C(F)Br | -114.7 | -67.1 | 11.7 |
| COCC=CN(C)C + ClCl → COC(Cl)C=CN(C)C + Cl | -145.8 | -143.7 | 25.2 |
| COCC=CN(C)C + [H][H] → COCCCN(C)C | -102.0 | -64.8 | 11.3 |
| COCC=CN(C)C + BrBr → COCC(Br)C(Br)N(C)C | -127.4 | -78.7 | 13.8 |
| COCC=CN(C)C + C → CC=CN(C)C + COC | 23.8 | 17.8 | -3.1 |